## Reaction energies (calculated, isolated molecules, 298.15 K, from a machine-learned potential, ±2 kJ/mol)

| reaction | heat of reaction (kJ/mol) | ΔG (kJ/mol) | log10 K |
| --- | --- | --- | --- |
| C#CCSSCOC + ClCl -> C#CC(Cl)SSCOC + Cl | -105.1 | -102.6 | 18.0 |
| C#CCSSCOC + C -> C#C + CCSSCOC | 20.0 | 19.5 | -3.4 |
| C#CCSSCOC + ClCl -> C#CCSSCOCCl + Cl | -132.9 | -128.9 | 22.6 |
| C#CCSSCOC + [H][H] -> C#CCS + COCS | -14.8 | -31.4 | 5.5 |
| C=C(C)CSSC + Cl -> CSSCC(C)CCl | -53.1 | -7.9 | 1.4 |
| C=C(C)CSSC + Br -> CSSCC(C)CBr | -60.7 | -13.9 | 2.4 |
| C=C(C)CSSC + ClCl -> C=C(C)CSSCCl + Cl | -112.3 | -109.6 | 19.2 |
| C=C(C)CSSC + Br -> CSSCC(C)(C)Br | -69.7 | -23.0 | 4.0 |
| C=CCCSSC + [H][H] -> C=CCCS + CS | -19.7 | -32.9 | 5.8 |
| C=CCCSSC + C -> C=CC + CCSSC | 10.0 | 2.5 | -0.4 |
| C=CCCSSC + C -> C=CCC + CSSC | 17.0 | 10.1 | -1.8 |
| C=CCCSSC + O -> CSSCCC(C)O | -55.6 | -6.9 | 1.2 |
| C=CCSSCC=O + ClCl -> C=CCSSC(Cl)C=O + Cl | -110.5 | -107.3 | 18.8 |
| C=CCSSCC=O + C -> C=CCSSCC + C=O | 38.9 | 34.8 | -6.1 |
| C=CCSSCC=O + [H][H] -> C=CCSSCCO | -80.6 | -42.1 | 7.4 |
| C=CCSSCC=O + NO -> C=CCSSCC=NO + O | -56.8 | -48.1 | 8.4 |
| CC(=O)CSSCCF + C -> CC=O + CCSSCCF | 34.5 | 26.3 | -4.6 |
| CC(=O)CSSCCF + [H][H] -> CC(O)CSSCCF | -68.9 | -28.6 | 5.0 |
| CC(=O)CSSCCF + [H][H] -> CC(=O)CS + FCCS | -21.3 | -37.1 | 6.5 |
| CC(=O)CSSCCF + CO -> COC(C)(O)CSSCCF | -42.5 | 18.1 | -3.2 |
| CC(=O)NCSSCN + ClCl -> CC(=O)NC(Cl)SSCN + Cl | -119.8 | -118.3 | 20.7 |
| CC(=O)NCSSCN + O -> CC(=O)O + NCSSCN | 18.8 | 11.1 | -1.9 |
| CC(=O)NCSSCN + C -> CC + NCSSCNC=O | 41.2 | 37.6 | -6.6 |
| CC(=O)NCSSCN + ClCl -> NCSSCNC(=O)CCl + Cl | -116.3 | -109.4 | 19.2 |